Calculated positions (Å), molecules relaxed and distorted. Atoms in the order of the SMILES, hydrogens last

C=C[C@@H](S/C=C\CCl)C(=C)C

6.4 kcal/mol higher:
atom x y z
C1 1.912 -2.930 -1.094
C2 1.383 -1.747 -1.117
C3 0.370 -1.253 -0.131
S4 1.198 0.037 0.905
C5 -0.137 0.651 1.807
C6 -0.322 1.918 2.083
C7 0.575 3.052 1.658
Cl8 -0.397 4.240 0.736
C9 -0.857 -0.712 -0.790
C10 -2.078 -1.238 -0.504
C11 -0.752 0.450 -1.766
H12 1.583 -3.684 -0.374
H13 2.634 -3.305 -1.765
H14 1.754 -1.026 -1.867
H15 0.050 -2.095 0.534
H16 -0.849 -0.114 2.139
H17 -1.166 2.214 2.717
H18 1.009 3.565 2.526
H19 1.384 2.679 1.044
H20 -2.141 -2.066 0.199
H21 -2.952 -0.849 -0.980
H22 -1.695 0.775 -2.150
H23 -0.099 0.183 -2.548
H24 -0.293 1.287 -1.211

Relaxed:
atom x y z
C1 1.882 -2.979 -1.085
C2 1.384 -1.744 -1.112
C3 0.360 -1.252 -0.135
S4 1.210 0.026 0.881
C5 -0.158 0.646 1.783
C6 -0.325 1.933 2.104
C7 0.576 3.033 1.674
Cl8 -0.356 4.253 0.738
C9 -0.880 -0.700 -0.790
C10 -2.067 -1.236 -0.498
C11 -0.730 0.448 -1.742
H12 1.560 -3.697 -0.342
H13 2.620 -3.301 -1.805
H14 1.727 -1.035 -1.856
H15 0.081 -2.068 0.533
H16 -0.876 -0.093 2.117
H17 -1.179 2.212 2.708
H18 1.004 3.569 2.517
H19 1.369 2.676 1.025
H20 -2.158 -2.059 0.197
H21 -2.975 -0.865 -0.952
H22 -1.702 0.756 -2.120
H23 -0.103 0.177 -2.592
H24 -0.263 1.301 -1.249

CO/C=C/C=C/Oc1ccccc1

Relaxed:
atom x y z
C1 3.925 -1.909 2.746
O2 3.031 -2.989 2.558
C3 1.852 -2.683 1.975
C4 1.430 -1.480 1.554
C5 0.127 -1.319 0.940
C6 -0.336 -0.142 0.512
O7 -1.617 -0.021 0.040
C8 -1.827 0.881 -0.970
C9 -3.125 1.364 -1.106
C10 -3.419 2.256 -2.125
C11 -2.425 2.675 -3.006
C12 -1.135 2.184 -2.863
C13 -0.826 1.281 -1.848
H14 4.808 -2.324 3.219
H15 4.197 -1.460 1.789
H16 3.483 -1.147 3.389
H17 1.235 -3.565 1.872
H18 2.050 -0.601 1.662
H19 -0.508 -2.190 0.834
H20 0.230 0.781 0.571
H21 -3.881 1.030 -0.409
H22 -4.428 2.631 -2.229
H23 -2.658 3.373 -3.797
H24 -0.358 2.494 -3.547
H25 0.172 0.878 -1.758

15.4 kcal/mol higher:
atom x y z
C1 3.925 -1.909 2.746
O2 3.031 -2.989 2.558
C3 1.852 -2.683 1.975
C4 1.504 -1.374 1.567
C5 0.127 -1.319 0.940
C6 -0.336 -0.142 0.512
O7 -1.617 -0.021 0.040
C8 -1.827 0.881 -0.970
C9 -3.125 1.364 -1.106
C10 -3.419 2.256 -2.125
C11 -2.425 2.675 -3.006
C12 -1.135 2.184 -2.863
C13 -0.826 1.281 -1.848
H14 4.808 -2.324 3.219
H15 4.197 -1.460 1.789
H16 3.483 -1.147 3.389
H17 1.235 -3.565 1.872
H18 2.050 -0.601 1.662
H19 -0.508 -2.190 0.834
H20 0.230 0.781 0.571
H21 -3.881 1.030 -0.409
H22 -4.428 2.631 -2.229
H23 -2.658 3.373 -3.797
H24 -0.358 2.494 -3.547
H25 0.172 0.878 -1.758

O=[N+]([O-])Nc1cccc(CS)c1

7.7 kcal/mol higher:
atom x y z
O1 -0.629 4.211 -0.763
N2 -0.303 3.071 -0.845
O3 0.697 2.564 -1.379
N4 -1.191 2.158 -0.228
C5 -0.747 0.904 0.199
C6 -0.878 0.624 1.594
C7 -0.526 -0.634 2.063
C8 0.038 -1.574 1.174
C9 0.178 -1.312 -0.170
C10 0.793 -2.253 -1.102
S11 2.622 -2.264 -1.122
C12 -0.200 -0.068 -0.678
H13 -1.766 2.707 0.371
H14 -1.289 1.354 2.286
H15 -0.627 -0.864 3.130
H16 0.327 -2.517 1.553
H17 0.510 -3.282 -0.830
H18 0.449 -2.130 -2.142
H19 2.713 -0.934 -1.447
H20 -0.196 0.213 -1.678

Relaxed:
atom x y z
O1 -0.601 4.223 -0.769
N2 -0.288 3.047 -0.835
O3 0.684 2.581 -1.390
N4 -1.199 2.164 -0.251
C5 -0.739 0.909 0.229
C6 -0.878 0.619 1.581
C7 -0.503 -0.635 2.053
C8 0.031 -1.575 1.185
C9 0.174 -1.283 -0.172
C10 0.775 -2.280 -1.115
S11 2.595 -2.231 -1.117
C12 -0.231 -0.042 -0.651
H13 -1.763 2.706 0.386
H14 -1.273 1.365 2.258
H15 -0.616 -0.867 3.102
H16 0.343 -2.541 1.558
H17 0.529 -3.297 -0.814
H18 0.410 -2.129 -2.128
H19 2.699 -0.928 -1.407
H20 -0.150 0.193 -1.702

N/C=C/CCO

159.6 kcal/mol higher:
atom x y z
N1 -0.518 -1.622 -1.963
C2 -0.485 -0.350 -1.106
C3 0.211 0.186 -0.527
C4 0.060 1.249 0.459
C5 0.536 0.740 1.793
O6 -0.043 -0.368 2.308
H7 0.441 -1.741 -2.429
H8 -1.251 -1.830 -2.622
H9 -1.726 -0.411 -0.852
H10 1.347 0.013 -0.823
H11 -1.027 1.627 0.533
H12 0.490 1.948 -0.051
H13 1.566 0.606 1.770
H14 0.542 1.564 2.456
H15 -0.100 -1.102 1.418

Relaxed:
atom x y z
N1 -0.477 -1.676 -2.035
C2 -0.663 -0.605 -1.160
C3 0.303 0.157 -0.636
C4 0.052 1.194 0.415
C5 0.569 0.744 1.777
O6 -0.096 -0.421 2.231
H7 0.425 -1.693 -2.484
H8 -1.219 -1.799 -2.703
H9 -1.694 -0.450 -0.864
H10 1.333 -0.011 -0.939
H11 -1.019 1.388 0.497
H12 0.540 2.134 0.150
H13 1.650 0.574 1.723
H14 0.387 1.510 2.528
H15 -0.094 -1.045 1.500

COCN(CC#N)C(=O)O

62.1 kcal/mol higher:
atom x y z
C1 2.102 -0.305 0.149
O2 1.209 -0.399 1.368
C3 -0.040 -0.953 1.042
N4 -0.839 -0.187 0.100
C5 -1.159 1.125 0.445
C6 -0.210 2.088 0.066
N7 0.595 2.890 -0.371
C8 -0.992 -0.726 -1.175
O9 -0.625 -1.651 -1.613
O10 -1.649 0.293 -1.927
H11 2.303 -1.500 -0.081
H12 1.612 0.092 -0.609
H13 3.067 -0.075 0.560
H14 -0.556 -1.130 2.007
H15 0.113 -1.962 0.571
H16 -1.265 1.117 1.690
H17 -2.054 1.332 0.139
H18 -1.732 -0.058 -2.817

Relaxed:
atom x y z
C1 2.107 -0.418 0.251
O2 1.198 -0.388 1.343
C3 -0.017 -1.010 1.056
N4 -0.835 -0.243 0.137
C5 -1.190 1.105 0.534
C6 -0.212 2.113 0.090
N7 0.552 2.896 -0.279
C8 -0.963 -0.658 -1.158
O9 -0.566 -1.707 -1.601
O10 -1.625 0.259 -1.898
H11 2.292 -1.446 -0.065
H12 1.732 0.157 -0.597
H13 3.028 0.034 0.602
H14 -0.541 -1.087 2.006
H15 0.118 -1.995 0.611
H16 -1.241 1.132 1.620
H17 -2.164 1.371 0.133
H18 -1.676 -0.115 -2.784

C=C[C@@H](OC/C=C/C(=C)C)B(O)O

Relaxed:
atom x y z
C1 2.135 -1.190 1.679
C2 2.044 0.139 1.614
C3 1.633 0.887 0.383
O4 0.682 1.916 0.666
C5 -0.581 1.422 1.110
C6 -1.312 0.694 0.030
C7 -1.648 -0.599 0.124
C8 -2.363 -1.365 -0.895
C9 -2.634 -2.660 -0.680
C10 -2.775 -0.672 -2.159
B11 2.869 1.595 -0.342
O12 2.744 2.860 -0.800
O13 4.047 0.949 -0.539
H14 2.502 -1.689 2.565
H15 1.841 -1.810 0.842
H16 2.324 0.747 2.468
H17 1.197 0.167 -0.324
H18 -0.447 0.771 1.978
H19 -1.132 2.309 1.425
H20 -1.555 1.264 -0.860
H21 -1.374 -1.142 1.023
H22 -3.161 -3.256 -1.412
H23 -2.332 -3.146 0.238
H24 -1.906 -0.273 -2.686
H25 -3.293 -1.360 -2.823
H26 -3.437 0.168 -1.945
H27 1.875 3.194 -0.555
H28 4.057 0.085 -0.125

13.7 kcal/mol higher:
atom x y z
C1 2.179 -1.226 1.657
C2 2.073 0.154 1.618
C3 1.647 0.891 0.354
O4 0.659 1.927 0.671
C5 -0.573 1.407 1.124
C6 -1.308 0.714 0.030
C7 -1.656 -0.582 0.152
C8 -2.360 -1.351 -0.857
C9 -2.621 -2.648 -0.670
C10 -2.796 -0.667 -2.223
B11 2.883 1.600 -0.353
O12 2.749 2.820 -0.774
O13 4.061 0.894 -0.556
H14 2.498 -1.664 2.584
H15 1.831 -1.792 0.842
H16 2.282 0.751 2.479
H17 1.196 0.122 -0.323
H18 -0.437 0.771 1.960
H19 -1.104 2.307 1.443
H20 -1.546 1.275 -0.900
H21 -1.332 -1.152 1.014
H22 -3.142 -3.267 -1.388
H23 -2.331 -3.114 0.241
H24 -1.915 -0.301 -2.679
H25 -3.259 -1.372 -2.810
H26 -3.447 0.170 -1.954
H27 1.902 3.205 -0.584
H28 4.061 0.095 -0.101

O=C1CC(=O)N(C2CCC2)C(=O)N1

Relaxed:
atom x y z
O1 -0.921 -2.443 3.546
C2 -0.683 -1.672 2.649
C3 -0.770 -0.183 2.796
C4 -0.493 0.669 1.583
O5 -0.594 1.871 1.652
N6 -0.116 0.029 0.402
C7 0.173 0.866 -0.769
C8 1.520 0.756 -1.506
C9 0.741 1.098 -2.800
C10 -0.566 0.649 -2.100
C11 -0.009 -1.349 0.278
O12 0.316 -1.897 -0.749
N13 -0.300 -2.107 1.402
H14 -0.071 0.123 3.574
H15 -1.762 0.073 3.164
H16 0.023 1.883 -0.423
H17 1.886 -0.265 -1.529
H18 2.307 1.434 -1.187
H19 1.025 0.563 -3.701
H20 0.743 2.167 -3.000
H21 -1.465 1.238 -2.261
H22 -0.765 -0.402 -2.284
H23 -0.219 -3.103 1.265

44.8 kcal/mol higher:
atom x y z
O1 -0.921 -2.443 3.546
C2 -0.683 -1.672 2.649
C3 -0.770 -0.183 2.796
C4 -0.473 0.429 1.568
O5 -0.594 1.871 1.652
N6 -0.116 0.029 0.402
C7 0.173 0.866 -0.769
C8 1.520 0.756 -1.506
C9 0.741 1.098 -2.800
C10 -0.566 0.649 -2.100
C11 -0.009 -1.349 0.278
O12 0.316 -1.897 -0.749
N13 -0.300 -2.107 1.402
H14 -0.071 0.123 3.574
H15 -1.762 0.073 3.164
H16 0.023 1.883 -0.423
H17 1.886 -0.265 -1.529
H18 2.307 1.434 -1.187
H19 1.025 0.563 -3.701
H20 0.743 2.167 -3.000
H21 -1.465 1.238 -2.261
H22 -0.765 -0.402 -2.284
H23 -0.219 -3.103 1.265